## Electron affinities of radicals (computed, gas phase, 298.15 K, ±0.5 kcal/mol)

radical,anion,electron affinity (kcal/mol)
[CH2]C(=O)C(C)(O)C#N,[CH2-]C(=O)C(C)(O)C#N,66.3
CC(=O)C(C)([O])C#N,CC(=O)C(C)([O-])C#N,73.9